**Calculated tautomers (isolated molecules, 298.15 K, ±0.3 to 0.7 kcal/mol)**

tautomer A: tautomer B; ΔH (A to B) (kcal/mol); ΔG (A to B) (kcal/mol)
- C=CC(SC=CB(O)O)C(=O)O: C=CC(SC=CB(O)O)=C(O)O; 12.6; 12.5
- C=C(C)CC(=O)C=[N+]=[N-]: C=C(C)C=C(O)C=[N+]=[N-]; 11.4; 11.2
- C=C(C)CC(=O)C=[N+]=[N-]: CC(C)=CC(=O)C=[N+]=[N-]; -1.0; -1.7
- CC(=O)CCC(=S)OCc1ccc(F)cc1: CC(=O)CC=C(S)OCc1ccc(F)cc1; 14.6; 14.5
- CC(=O)CCC(=S)OCc1ccc(F)cc1: CC(O)=CCC(=S)OCc1ccc(F)cc1; 12.8; 12.9
- CC(=O)CCC(=S)OCc1ccc(F)cc1: C=C(O)CCC(=S)OCc1ccc(F)cc1; 13.6; 13.8
- CC(=O)CCC(=S)OCc1ccc(F)cc1: CC(O)=CC=C(S)OCc1ccc(F)cc1; 22.4; 22.1
- CC#CNC(C)=O: C=C(O)NC#CC; 23.2; 22.9
- CC#CNC(C)=O: CC#CN=C(C)O; 6.2; 6.7